Calculated reaction enthalpies from bond strengths (gas phase, 298.15 K, bond dissociation enthalpies in kJ/mol, from a machine-learned potential, ±3 kJ/mol)

CC(=O)CC=CC(O)Oc1ccccc1 + N (ammonia) → CC(=O)CC=CC(N)O + Oc1ccccc1 (phenol)
Broken: C-O in CC(=O)CC=CC(O)Oc1ccccc1 223, N-H in N (ammonia) 449
Formed: C-N in CC(=O)CC=CC(N)O 292, O-H in Oc1ccccc1 (phenol) 367
ΔH = 672 - 659 = 13 kJ/mol

CS(=O)(=O)c1cccc(Cc2ccccc2)c1 + O (water) → OCc1ccccc1 (benzyl alcohol) + CS(=O)(=O)c1ccccc1 (methylsulfonylbenzene)
Broken: C-C in CS(=O)(=O)c1cccc(Cc2ccccc2)c1 384, O-H in O (water) 496
Formed: C-O in OCc1ccccc1 (benzyl alcohol) 340, C-H in CS(=O)(=O)c1ccccc1 (methylsulfonylbenzene) 474
ΔH = 880 - 814 = 66 kJ/mol